Computed isomers of C10H15NO3Si (isolated molecules, 298.15 K, machine-learned potential, ±0.7 kcal/mol)

| isomer | relative enthalpy (kcal/mol) |
| --- | --- |
| COc1cc([N+](=O)[O-])ccc1[Si](C)(C)C | 67.7 |
| COc1ccc([SiH2]OCNC(C)=O)cc1 | 0.0 |